## Conformers (calculated, isolated molecules, atoms numbered as in the SMILES, hydrogens last, ±0.4 kJ/mol)

### ON1CC[C@H](Cl)C1

| conformer | shape | ΔE (kJ/mol) |
| --- | --- | --- |
| 1 | H8-O1-N2-C3 127° | 0.00 |
| 2 | H8-O1-N2-C3 -125° | 3.98 |
| 3 | H8-O1-N2-C3 -129° | 6.32 |

### ON1CC[C@H](S)C1

| conformer | shape | ΔE (kJ/mol) |
| --- | --- | --- |
| 1 | H8-O1-N2-C3 123°; C4-C5-S6-H14 178° | 0.00 |
| 2 | H8-O1-N2-C3 -129°; C4-C5-S6-H14 -62° | 0.03 |
| 3 | H8-O1-N2-C3 128°; C4-C5-S6-H14 70° | 0.23 |
| 4 | H8-O1-N2-C3 126°; C4-C5-S6-H14 -60° | 0.41 |
| 5 | H8-O1-N2-C3 125°; C4-C5-S6-H14 -62° | 2.05 |

### ON1CC[C@H](c2ccccc2)C1

| conformer | shape | ΔE (kJ/mol) |
| --- | --- | --- |
| 1 | H13-O1-N2-C3 126°; C4-C5-C6-C7 -54° | 0.00 |
| 2 | H13-O1-N2-C3 -125°; C4-C5-C6-C7 -64° | 0.26 |
| 3 | H13-O1-N2-C3 -123°; C4-C5-C6-C7 126° | 1.67 |
| 4 | H13-O1-N2-C3 124°; C4-C5-C6-C7 -135° | 6.09 |
| 5 | H13-O1-N2-C3 -126°; C4-C5-C6-C7 -168° | 10.36 |

### S[C@H]1CCN(Cc2ccccc2)C1

| conformer | shape | ΔE (kJ/mol) |
| --- | --- | --- |
| 1 | H14-S1-C2-C3 -65°; C4-N5-C6-C7 175°; N5-C6-C7-C8 124° | 0.00 |
| 2 | H14-S1-C2-C3 -59°; C4-N5-C6-C7 -176°; N5-C6-C7-C8 53° | 1.02 |
| 3 | H14-S1-C2-C3 -60°; C4-N5-C6-C7 -65°; N5-C6-C7-C8 -61° | 1.16 |
| 4 | H14-S1-C2-C3 72°; C4-N5-C6-C7 -177°; N5-C6-C7-C8 -127° | 1.50 |
| 5 | H14-S1-C2-C3 176°; C4-N5-C6-C7 -66°; N5-C6-C7-C8 119° | 1.52 |